Stick-man cut from gold, Au48, calculated

Root-mean-square spreads of the atoms along three axes (Å): as cut 6.9 × 2.9 × 1.2, relaxed 4.8 × 2.5 × 1.6

Energy released: 18.4 eV, error not measured


Stool cut from silver chloride, Ag19Cl19

Root-mean-square spreads of the atoms along three axes (Å): as cut 3.8 × 3.2 × 2.9, relaxed 3.3 × 2.4 × 2.0

Energy released: 16.4 eV, ±2%

As cut (Å):
Ag -5.41 -5.41 -5.39
Cl -5.36 -5.44 -2.68
Ag -5.43 -5.37 -0.01
Ag -5.45 -2.69 -8.09
Cl -5.39 -2.69 -5.41
Ag -5.44 -2.68 -2.70
Cl -5.40 -2.69 -0.04
Ag -5.40 2.70 -8.10
Cl -5.37 2.70 -5.40
Ag -5.41 2.73 -2.71
Ag -2.68 -2.69 -5.39
Cl -2.69 -2.71 -2.70
Ag -2.72 -2.72 -0.01
Cl -2.67 0.01 0.02
Cl -2.69 2.69 -8.11
Ag -2.70 2.73 -5.42
Cl -2.72 2.66 -2.67
Ag -2.69 2.72 0.00
Cl 0.02 -2.72 0.03
Ag 0.00 -0.01 -0.03
Cl -0.02 2.70 0.01
Ag 2.71 -5.38 -8.07
Cl 2.69 -5.40 -5.40
Ag 2.66 -5.40 -2.70
Cl 2.70 -5.41 -0.02
Cl 2.71 -2.69 -8.16
Ag 2.71 -2.72 -5.43
Cl 2.69 -2.71 -2.66
Ag 2.68 -2.69 -0.01
Cl 2.69 -0.00 0.02
Cl 2.71 2.70 -8.09
Ag 2.69 2.75 -5.42
Cl 2.68 2.70 -2.68
Ag 2.70 2.73 -0.00
Ag 2.69 5.42 -8.10
Cl 2.71 5.39 -5.40
Ag 2.71 5.40 -2.69
Cl 2.68 5.36 0.01

Relaxed (Å):
Ag -4.28 -3.04 -6.95
Cl -3.25 -4.94 -7.87
Ag -1.96 -2.75 -4.89
Ag -1.50 -3.21 -7.63
Cl -5.41 -1.03 -6.40
Ag -5.02 -0.98 -3.80
Cl -4.08 -3.24 -3.39
Ag -4.32 1.68 -5.20
Cl -5.59 1.36 -3.19
Ag -3.17 1.83 -2.30
Ag -2.65 -0.70 -6.65
Cl -1.79 -0.20 -3.78
Ag -3.09 -1.77 -1.69
Cl -3.11 0.33 -0.24
Cl -2.86 1.79 -7.08
Ag -0.95 2.23 -5.24
Cl -1.85 3.62 -3.39
Ag 0.19 2.97 -1.94
Cl -0.81 -2.21 -0.36
Ag -0.77 0.12 0.35
Cl -0.52 2.50 0.48
Ag 0.58 -4.03 -5.72
Cl -0.55 -4.71 -3.67
Ag 1.41 -4.09 -2.39
Cl 3.24 -3.74 -0.95
Cl 0.97 -3.31 -8.01
Ag 0.10 -1.25 -6.39
Cl 1.85 -1.90 -4.45
Ag 2.25 -1.67 -0.25
Cl 1.25 -0.26 1.63
Cl 0.90 1.15 -6.51
Ag 0.22 -1.40 -2.61
Cl 1.80 0.58 -1.70
Ag 2.20 1.96 0.93
Ag 1.71 1.11 -4.17
Cl 2.06 3.75 -3.54
Ag 3.07 3.71 -1.41
Cl 3.91 3.64 0.78